Calculated forces (±9 meV/Å), one bond to hydrogen stretched or pressed. Atoms in the order of the SMILES, hydrogens last

molecule,bond,relaxed length (Å),length (Å),"force on H, away from its neighbour (meV/Å)",energy above the relaxed shape (meV)
C/C(=C\O)P(C)C,C7–H16,1.090,1.004,3644,144